# Enthalpies of isomers, calculated (isolated molecules, 298.15 K)

## C9H11ClOSSi (±2 kJ/mol)

isomer,relative enthalpy (kJ/mol)
[SiH3]COC(=S)Cc1ccc(Cl)cc1,23.5
[SiH3]CC(=S)OCc1ccc(Cl)cc1,0.0

## C4H7FOS (±0.7 kJ/mol)

isomer,relative enthalpy (kJ/mol)
O/C(=C/S)CCF,16.1
O/C(=C\S)CCF,0.0

## C7H14S (±1.5 kJ/mol)

isomer,relative enthalpy (kJ/mol)
CCSCC1CCC1,105.0
CS/C(C)=C\C(C)C,65.3
CC(C)[C@H]1CCCS1,0.0
C=C(C)CCCSC,76.9
CSC/C=C/C(C)C,72.3
C1CCCSCCC1,44.5
C[C@H](CCS)C1CC1,101.7
C=CCSCC(C)C,77.6

## C9H18N2OS (±1 kJ/mol)

isomer,relative enthalpy (kJ/mol)
OC[C@@H]1CN[C@H](SCC2CC2)NC1,4.1
OC[C@@H]1CN[C@@H](SCC2CC2)NC1,0.0

## C10H13NO2 (±1 kJ/mol)

isomer,relative enthalpy (kJ/mol)
Nc1ccc(/C=C/[C@H](O)CO)cc1,0.0
Nc1ccc(/C=C\[C@H](O)CO)cc1,7.2

## C13H21F3O2 (±3 kJ/mol)

isomer,relative enthalpy (kJ/mol)
C=C[C@H]1CCC[C@](CO)([C@@H](C)CF)[C@@H](C(F)F)O1,113.8
FC(F)(F)O[C@H]1CCCC[C@H]2CCOCCC[C@@H]21,0.0

## C12H18N4OS (±3 kJ/mol)

isomer,relative enthalpy (kJ/mol)
CS[C@H]1Nc2ccnc(N)c2CC[C@@H]1NC(C)=O,6.2
O=C(Nc1ncns1)[C@]12CCCC[C@@H]1CCNC2,0.0
c1ncc(CO[C@H]2CCS[C@H]3CCNC[C@@H]23)nn1,257.6
Nc1cscc1NC(=O)N[C@H]1C[C@@H]2CCN[C@@H]2C1,50.7
C[C@]12O[C@H]1CCCN2[C@H](CN)c1nnccc1S,295.4
C#Cn1cnc([C@H](S[C@H]2CNCOC2)C(C)C)n1,375.9
O=C(N[C@H]1CS[C@@H]2CCCC[C@H]2C1)n1cnnc1,55.3
O=C(N[C@H]1Cc2[nH]cnc2N1)[C@H]1CCCSCC1,102.2

## C4H3NO2S (±1.5 kJ/mol)

isomer,relative enthalpy (kJ/mol)
O=C(O)c1cncs1,1.9
O=Cc1coc(S)n1,121.5
O=[N+]([O-])c1ccsc1,321.3
O=C(O)c1nccs1,0.0
O=Cc1cc(S)no1,225.3